Acidities, computed (isolated molecules, 298.15 K, machine-learned potential, ±0.02 eV)

**C=CCC(C)O**

| ion formed | atom | deprotonation enthalpy (eV) |
| --- | --- | --- |
| C=CCC(C)[O-] | O | 16.181 |

**C=CCC(O)CB(O)O**

| ion formed | atom | deprotonation enthalpy (eV) |
| --- | --- | --- |
| C=CCC(O)CB([O-])O | O | 15.496 |

**C=CCC(O)CC(C)(C)C**

| ion formed | atom | deprotonation enthalpy (eV) |
| --- | --- | --- |
| C=CCC([O-])CC(C)(C)C | O | 15.954 |

**C=CCC(O)CC1CCC1**

| ion formed | atom | deprotonation enthalpy (eV) |
| --- | --- | --- |
| C=CCC([O-])CC1CCC1 | O | 15.997 |

**C=CCC(O)CC=O**

| ion formed | atom | deprotonation enthalpy (eV) |
| --- | --- | --- |
| C=CCC(O)[CH-]C=O | C | 15.293 |
| C=CCC([O-])CC=O | O | 15.736 |

**C=CCC(O)CCC**

| ion formed | atom | deprotonation enthalpy (eV) |
| --- | --- | --- |
| C=CCC([O-])CCC | O | 16.086 |

**C=CCC(O)CF**

| ion formed | atom | deprotonation enthalpy (eV) |
| --- | --- | --- |
| C=CCC([O-])CF | O | 15.837 |

**C=CCC(O)CSC**

| ion formed | atom | deprotonation enthalpy (eV) |
| --- | --- | --- |
| C=CCC([O-])CSC | O | 15.856 |

**C=CCC(O)[Si](C)(C)C**

| ion formed | atom | deprotonation enthalpy (eV) |
| --- | --- | --- |
| C=CCC([O-])[Si](C)(C)C | O | 15.997 |

**C=CCCC(N)O**

| ion formed | atom | deprotonation enthalpy (eV) |
| --- | --- | --- |
| C=CCCC(N)[O-] | O | 15.964 |
| C=CCCC([NH-])O | N | 16.460 |

**C=CCCC(O)O**

| ion formed | atom | deprotonation enthalpy (eV) |
| --- | --- | --- |
| C=CCCC([O-])O | O | 15.705 |